Computed conformers (isolated molecules, atoms numbered as in the SMILES, hydrogens last, machine-learned potential, ±0.4 kJ/mol):

COC(=O)[C@H]1C[C@H]2SC[C@@]23CCN[C@@H]3[C@H]1C(C)=O

conformer: shape | ΔE (kJ/mol)
1: C1-O2-C3-O4 -6°; O2-C3-C5-C6 150°; C14-C15-C16-C17 -155° | 0.0
2: C1-O2-C3-O4 5°; O2-C3-C5-C6 -45°; C14-C15-C16-C17 -159° | 3.6
3: C1-O2-C3-O4 0°; O2-C3-C5-C6 71°; C14-C15-C16-C17 -20° | 4.8

CC(=O)C/C=C/C=N\c1ccc(C#N)cc1

1: C1-C2-C4-C5 173°; C2-C4-C5-C6 -127°; C5-C6-C7-N8 -179°; C7-N8-C9-C10 -97° | 0.0
2: C1-C2-C4-C5 91°; C2-C4-C5-C6 -113°; C5-C6-C7-N8 -179°; C7-N8-C9-C10 98° | 2.1
3: C1-C2-C4-C5 89°; C2-C4-C5-C6 -111°; C5-C6-C7-N8 -177°; C7-N8-C9-C10 -88° | 2.2
4: C1-C2-C4-C5 50°; C2-C4-C5-C6 113°; C5-C6-C7-N8 180°; C7-N8-C9-C10 -81° | 5.2
5: C1-C2-C4-C5 -84°; C2-C4-C5-C6 -9°; C5-C6-C7-N8 -178°; C7-N8-C9-C10 -78° | 5.7

CC(=O)C/C=C\C=N/c1ccc(C#N)cc1

1: C1-C2-C4-C5 -169°; C2-C4-C5-C6 140°; C5-C6-C7-N8 -178°; C7-N8-C9-C10 -112° | 0.0
2: C1-C2-C4-C5 -87°; C2-C4-C5-C6 109°; C5-C6-C7-N8 -179°; C7-N8-C9-C10 -91° | 1.5
3: C1-C2-C4-C5 -77°; C2-C4-C5-C6 -80°; C5-C6-C7-N8 -180°; C7-N8-C9-C10 -79° | 1.8
4: C1-C2-C4-C5 -75°; C2-C4-C5-C6 -83°; C5-C6-C7-N8 -177°; C7-N8-C9-C10 -101° | 1.9

CC(=O)C/C=C\C=N\c1ccc(C#N)cc1

1: C1-C2-C4-C5 -80°; C2-C4-C5-C6 -75°; C5-C6-C7-N8 174°; C7-N8-C9-C10 40° | 0.0
2: C1-C2-C4-C5 171°; C2-C4-C5-C6 -138°; C5-C6-C7-N8 -179°; C7-N8-C9-C10 47° | 4.2
3: C1-C2-C4-C5 -77°; C2-C4-C5-C6 -76°; C5-C6-C7-N8 -180°; C7-N8-C9-C10 139° | 4.3
4: C1-C2-C4-C5 87°; C2-C4-C5-C6 -110°; C5-C6-C7-N8 179°; C7-N8-C9-C10 -138° | 4.8

CC(=O)NC[P@H]F

1: C1-C2-N4-C5 -175°; C2-N4-C5-P6 88°; N4-C5-P6-F7 50° | 0.0
2: C1-C2-N4-C5 176°; C2-N4-C5-P6 -100°; N4-C5-P6-F7 -75° | 4.1
3: C1-C2-N4-C5 -180°; C2-N4-C5-P6 -94°; N4-C5-P6-F7 167° | 7.1
4: C1-C2-N4-C5 -12°; C2-N4-C5-P6 -91°; N4-C5-P6-F7 51° | 16.8
5: C1-C2-N4-C5 -10°; C2-N4-C5-P6 166°; N4-C5-P6-F7 48° | 17.5

C[Si@](CCl)(CNO)c1ncc(CC[C@H](c2cnsn2)[N+](=O)[O-])[nH]1

1: C1-Si2-C3-Cl4 -58°; C1-Si2-C5-N6 -64°; Si2-C5-N6-O7 -176°; C5-N6-O7-H32 130°; C1-Si2-C8-N9 -80°; hydrogen bond O7-H···O22 2.27 Å; hydrogen bond N23-H···O22 2.27 Å | 0.0
2: C1-Si2-C3-Cl4 179°; C1-Si2-C5-N6 -93°; Si2-C5-N6-O7 65°; C5-N6-O7-H32 -128°; C1-Si2-C8-N9 -61° | 2.1
3: C1-Si2-C3-Cl4 61°; C1-Si2-C5-N6 -74°; Si2-C5-N6-O7 52°; C5-N6-O7-H32 127°; C1-Si2-C8-N9 124°; hydrogen bond N6-H···N9 2.20 Å; hydrogen bond N23-H···O21 2.16 Å | 4.5
4: C1-Si2-C3-Cl4 56°; C1-Si2-C5-N6 -95°; Si2-C5-N6-O7 45°; C5-N6-O7-H32 -108°; C1-Si2-C8-N9 84°; hydrogen bond O7-H···N9 1.86 Å | 5.9
5: C1-Si2-C3-Cl4 -58°; C1-Si2-C5-N6 -65°; Si2-C5-N6-O7 -175°; C5-N6-O7-H32 114°; C1-Si2-C8-N9 -87°; hydrogen bond O7-H···O21 2.05 Å | 7.7